Electron affinities of radicals, calculated (isolated molecules, 298.15 K, machine-learned potential, ±0.5 kcal/mol):

radical: anion | electron affinity (kcal/mol)
CCc1ncccc1C[O]: CCc1ncccc1C[O-] | 54.4
CCc1ncccc1[O]: CCc1ncccc1[O-] | 57.7
CN(C)c1cccnc1C(=O)O[O]: CN(C)c1cccnc1C(=O)O[O-] | 59.6